Computed geometry and vibrations (gas phase, Å, at the energy minimum)

CN1CCc2c(cccc2B(O)O[Si](C)(C)C)C1, C13H22BNO2Si

Harmonic vibrations (cm^-1): 12, 23, 47, 61, 77, 106, 119, 140, 151, 162, 174, 184, 196, 216, 226, 232, 258, 264, 286, 299, 319, 363, 374, 409, 435, 456, 492, 512, 572, 596, 615, 634, 655, 674, 695, 700, 702, 744, 756, 774, 777, 797, 819, 830, 869, 870, 881, 914, 927, 979, 989, 1014, 1022, 1069, 1089, 1093, 1102, 1152, 1157, 1173, 1210, 1216, 1218, 1247, 1261, 1291, 1293, 1298, 1304, 1309, 1336, 1363, 1373, 1387, 1391, 1420, 1454, 1457, 1458, 1460, 1466, 1469, 1476, 1477, 1486, 1491, 1498, 1505, 1511, 1513, 1631, 1638, 2884, 2912, 2938, 3023, 3026, 3029, 3030, 3060, 3074, 3079, 3099, 3103, 3110, 3113, 3116, 3119, 3121, 3122, 3160, 3166, 3195, 3843
Zero-point energy: 210.8 kcal/mol
Entropy at 298.15 K (vibrations below 60 cm^-1 counted as 60): 609.8 J/(mol K)
Rotational constants (GHz): 0.647, 0.223, 0.208

40
C13H22BNO2Si
C 1.1561 0.5328 -0.0812
C -1.4377 -0.1253 -2.1357
H -0.1001 0.7016 -5.0516
H -2.7789 2.8219 -2.5075
H -0.6573 -0.8438 -1.8860
C 0.5544 -2.2430 2.4688
C -1.0287 -2.3793 4.2335
H -1.3045 0.5184 1.4851
H 1.3499 -2.2696 3.2374
C 2.4647 -1.4191 -0.6921
H 2.2613 -3.1196 0.5978
H 0.6488 3.8463 0.0904
H 3.1643 -1.9048 -1.3581
H 0.3565 -3.2769 2.1807
H -1.7107 3.5398 -3.7134
N -0.6622 -1.6751 3.0210
O 0.0770 2.2925 -1.6121
C 2.0518 -0.1135 -0.9362
H -1.3112 0.1165 3.8453
H -2.0924 -0.5777 -2.8835
H -1.9601 -1.9741 4.6248
Si -0.7374 1.4650 -2.7963
H -0.2557 -2.2945 5.0138
C -0.3254 0.4938 1.9725
H 0.4427 -0.1030 3.9022
O 0.9703 3.0084 0.4321
H 0.8821 2.0788 -4.5538
H -0.0304 1.5254 2.1622
C 0.6675 -0.1582 1.0420
C 1.0615 -1.4770 1.2747
H 2.4373 0.4104 -1.8028
H -1.1768 -3.4359 4.0141
C -0.4573 -0.2595 3.2816
C 0.4293 1.1487 -4.2083
B 0.7032 1.9953 -0.4424
C -2.1080 2.5964 -3.3373
H 1.2293 0.4668 -3.9193
H -2.7007 2.1409 -4.1321
C 1.9609 -2.0964 0.4072
H -2.0334 0.0465 -1.2374

CN1CCc2c1cncc2[Si](C)(C)CB(O)O, C11H19BN2O2Si

Harmonic vibrations (cm^-1): 20, 39, 45, 62, 92, 106, 127, 155, 160, 172, 175, 193, 205, 209, 223, 242, 265, 294, 337, 346, 368, 445, 476, 503, 539, 553, 559, 581, 595, 630, 642, 668, 695, 699, 719, 747, 769, 803, 806, 824, 832, 856, 864, 890, 927, 947, 974, 1013, 1022, 1033, 1045, 1075, 1087, 1128, 1144, 1158, 1183, 1204, 1222, 1260, 1262, 1287, 1291, 1296, 1323, 1332, 1352, 1397, 1406, 1438, 1449, 1461, 1462, 1466, 1468, 1474, 1482, 1489, 1504, 1511, 1524, 1610, 1616, 2956, 2976, 3028, 3029, 3030, 3042, 3093, 3094, 3104, 3109, 3110, 3114, 3115, 3120, 3136, 3169, 3176, 3847, 3850
Zero-point energy: 185.8 kcal/mol
Entropy at 298.15 K (vibrations below 60 cm^-1 counted as 60): 585.8 J/(mol K)
Rotational constants (GHz): 0.659, 0.273, 0.263

36
C11H19BN2O2Si
H 2.1905 -1.7090 0.8426
H 3.0042 -1.7356 -1.4417
N 1.1847 -1.0274 2.4832
H -3.2043 1.8234 3.7592
C 1.0021 0.6690 -2.3789
O 3.3681 1.4563 -2.8169
H -3.6245 1.4627 1.1838
B 2.3810 1.2413 -1.9007
H -1.1477 -2.7040 -1.9277
C 1.2917 -1.1979 1.1648
H 2.2793 -2.2905 -2.9454
C -2.5418 1.3580 1.2006
H -0.6993 -1.9708 -3.4688
H -1.7488 -1.1001 -2.3544
N -2.1072 0.6780 2.4238
C 0.0998 -0.4019 2.9570
H -2.0901 2.3595 1.1466
C -2.1892 1.4499 3.6425
O 2.6749 1.5131 -0.5909
H -1.9630 0.8191 4.4990
H 0.0437 -0.2753 4.0304
H 0.9769 0.6038 -3.4683
H -1.4972 2.3022 3.6397
H 1.9184 -3.1275 -1.4340
H 1.9784 1.2610 0.0187
Si 0.6355 -1.0111 -1.6345
C -0.8998 0.0564 2.1088
C 0.3535 -0.7603 0.2076
C 2.0938 -2.1476 -1.8796
C -1.9926 0.4720 0.0777
C -0.7596 -0.1092 0.7286
H -2.6967 -0.3302 -0.1552
H -1.7961 1.0268 -0.8372
H 4.1726 1.7678 -2.3961
C -0.8858 -1.7632 -2.4136
H 0.1947 1.3411 -2.0707

CN1CCc2ncccc21, C8H10N2

Harmonic vibrations (cm^-1): 126, 156, 204, 226, 276, 336, 430, 476, 538, 563, 570, 631, 742, 755, 800, 814, 887, 917, 969, 978, 1016, 1058, 1075, 1109, 1140, 1152, 1182, 1202, 1233, 1254, 1267, 1303, 1326, 1361, 1411, 1457, 1475, 1484, 1502, 1503, 1513, 1527, 1629, 1646, 2965, 2975, 3051, 3090, 3105, 3132, 3132, 3184, 3195, 3209
Zero-point energy: 106.2 kcal/mol
Entropy at 298.15 K (vibrations below 60 cm^-1 counted as 60): 367.5 J/(mol K)
Rotational constants (GHz): 2.532, 1.309, 0.886

20
C8H10N2
N -1.0278 0.1273 0.7369
H -0.9109 -1.5837 1.9784
H 0.2995 0.6588 2.2910
H -2.3118 -0.5206 2.2293
C -1.6499 -0.9448 1.4772
C 0.7826 0.8138 -0.5000
C 0.8315 -1.3164 -2.1355
H -0.0161 2.7141 0.0616
C 0.5361 1.8917 0.5207
H 0.9051 -2.1512 -2.8174
C -0.1438 -1.3103 -1.1339
H 1.4532 2.2875 0.9480
H -1.0557 1.7815 2.0479
N 1.7053 0.8166 -1.4404
C -0.1684 -0.2009 -0.3075
H -0.8357 -2.1329 -1.0226
C -0.3349 1.1465 1.5375
C 1.7166 -0.2568 -2.2555
H -2.2497 -1.5605 0.8103
H 2.4749 -0.2598 -3.0261

CN1CN(C(C)(C)C/C=N\O)C[C@H]2SCN[C@H]21, C11H22N4OS

Harmonic vibrations (cm^-1): 25, 31, 70, 90, 121, 140, 155, 170, 178, 216, 230, 248, 255, 270, 286, 312, 350, 359, 393, 409, 423, 437, 466, 484, 489, 508, 556, 562, 580, 657, 674, 706, 775, 839, 844, 859, 877, 904, 919, 929, 939, 942, 967, 983, 1003, 1014, 1018, 1049, 1075, 1086, 1107, 1108, 1146, 1151, 1163, 1183, 1196, 1202, 1209, 1222, 1243, 1274, 1283, 1306, 1308, 1317, 1344, 1352, 1358, 1374, 1389, 1399, 1402, 1408, 1418, 1425, 1434, 1464, 1488, 1490, 1494, 1496, 1505, 1509, 1513, 1519, 1526, 1527, 1714, 2968, 2981, 3001, 3002, 3006, 3035, 3041, 3045, 3087, 3094, 3105, 3109, 3115, 3119, 3122, 3123, 3128, 3131, 3138, 3188, 3529, 3845
Zero-point energy: 214.1 kcal/mol
Entropy at 298.15 K (vibrations below 60 cm^-1 counted as 60): 551.9 J/(mol K)
Rotational constants (GHz): 0.740, 0.283, 0.239

39
C11H22N4OS
N 3.0011 0.1454 1.2036
H 0.0614 2.6285 -1.5925
H -1.6599 3.0059 -1.5748
C -2.8953 -0.6924 -0.1363
C 4.2267 -0.1799 0.4968
H 4.8166 0.7136 0.3083
H -0.8881 0.5310 1.4860
H -0.5683 0.8205 -3.1730
H -0.7915 2.8093 -0.0538
N -3.3722 -1.2289 0.9180
C -0.0136 -1.8455 1.8190
C 1.1017 0.0888 -1.1240
C 0.0559 0.4103 0.9612
C -2.5529 0.7462 -0.3485
H -2.5507 1.2647 0.6060
H -3.9068 -0.8278 2.6548
N 0.7911 -0.6436 1.6346
C -1.3991 0.4983 -2.5485
O -3.5493 -0.2832 1.9506
H 3.1660 0.2593 2.1958
H -2.7438 -1.4022 -0.9389
H -2.3037 0.9466 -2.9582
H 2.4087 -1.8928 1.3737
H 0.9796 -0.0867 -2.1895
H -0.3193 -2.3147 0.8785
C 2.0492 -0.9322 0.9803
C -1.2201 0.9417 -1.0950
C -0.8772 2.4353 -1.0738
C 1.9622 -1.0309 -0.5468
H 1.6360 1.0393 -0.9949
H -3.3414 1.2105 -0.9468
N -0.1947 0.0923 -0.4504
S 3.6850 -0.9027 -1.0980
H 1.5664 -2.0006 -0.8437
H 4.8437 -0.9232 1.0104
H -1.4807 -0.5855 -2.6234
H -0.9157 -1.5819 2.3674
H 0.6407 1.3322 1.0569
H 0.5526 -2.5649 2.4088